Acidities, calculated (gas phase, 298.15 K, from a machine-learned potential, ±0.6 kcal/mol):

CON1CC(N(C)C)CC1=O

ion formed: atom | deprotonation enthalpy (kcal/mol)
- CON1CC(N(C)C)[CH-]C1=O: C | 362.6

FC(F)(F)c1ccc(COC(=S)CS)cc1

- FC(F)(F)c1ccc(COC(=S)C[S-])cc1: S | 337.1

C=C(C)C(=O)O

- C=C(C)C(=O)[O-]: O | 344.0

COC(=O)N(CCO)CNc1c(OC)cnc2ncoc12

- COC(=O)N(CCO)C[N-]c1c(OC)cnc2ncoc12: N | 338.4